## Isomers, computed (gas phase, 298.15 K)

### C4H7NO6S (±0.5 kcal/mol)

| isomer | ΔH relative to the lowest isomer listed (kcal/mol) |
| --- | --- |
| CS(=O)(=O)N(CC(=O)O)C(=O)O | 0.0 |
| O=C(O)CNS(=O)(=O)CC(=O)O | 4.5 |

### C8H13NO2S (±0.2 kcal/mol)

| isomer | ΔH relative to the lowest isomer listed (kcal/mol) |
| --- | --- |
| C#C[C@H]1CCC[C@H](S(C)(=O)=O)N1 | 0.0 |
| C#C[C@H]1CCC[C@@H](S(C)(=O)=O)N1 | 0.7 |

### C11H19F (±0.2 kcal/mol)

| isomer | ΔH relative to the lowest isomer listed (kcal/mol) |
| --- | --- |
| C=C[C@H](F)C[C@@H](C=C)C(C)(C)C | 0.0 |
| C=C[C@H](F)C[C@H](C=C)C(C)(C)C | 0.9 |

### C12H11NO3 (±0.3 kcal/mol)

| isomer | ΔH relative to the lowest isomer listed (kcal/mol) |
| --- | --- |
| O=[N+]([O-])c1ccc(/C=C\C=C\[C@H]2CO2)cc1 | 2.4 |
| O=[N+]([O-])c1ccc(/C=C/C=C\[C@H]2CO2)cc1 | 1.6 |
| O=[N+]([O-])c1ccc(/C=C/C=C/[C@H]2CO2)cc1 | 0.0 |
| O=[N+]([O-])c1ccc(/C=C\C=C/[C@H]2CO2)cc1 | 4.0 |

### C2F2N2O (±0.3 kcal/mol)

| isomer | ΔH relative to the lowest isomer listed (kcal/mol) |
| --- | --- |
| Fc1nnoc1F | 0.0 |
| Fc1nonc1F | 9.4 |

### C9H14O3S (±0.2 kcal/mol)

| isomer | ΔH relative to the lowest isomer listed (kcal/mol) |
| --- | --- |
| CS(=O)(=O)C/C=C/C(=O)CC1CC1 | 0.3 |
| CS(=O)(=O)C/C=C\C(=O)CC1CC1 | 0.0 |

### C9H10O4 (±0.2 kcal/mol)

| isomer | ΔH relative to the lowest isomer listed (kcal/mol) |
| --- | --- |
| C=C/C=C(\C(C)=O)C(=O)OC(C)=O | 1.5 |
| C=C/C=C(/C(C)=O)C(=O)OC(C)=O | 0.0 |

### C11H11N3O2S (±0.7 kcal/mol)

| isomer | ΔH relative to the lowest isomer listed (kcal/mol) |
| --- | --- |
| NCc1ccccc1S(=O)(=O)c1cccnn1 | 40.6 |
| O=C(Nc1cnco1)N1CCCc2ccsc21 | 0.0 |
| O=C(O[C@H]1CCNC1)c1cnc2nscc2c1 | 4.1 |